Geometry (calculated, isolated molecules, Å, at the energy minimum)

**COC/C=C/C(N)=O, C5H9NO2**

17
C5H9NO2
C -1.0946 -0.9635 0.1994
N 3.1578 1.2874 -0.6865
H -1.2376 -1.5830 1.0956
O 3.0920 -0.9652 -0.8131
H 0.6319 1.1536 -0.0765
H 2.6877 2.1505 -0.4982
O -1.5875 0.3332 0.4183
C 2.5183 0.0887 -0.6059
H -3.5495 -0.1165 -0.0733
C -2.9590 0.3145 0.7406
C 1.0779 0.1839 -0.2503
H -3.1426 -0.2631 1.6514
H 0.8378 -1.8771 -0.3325
H -1.6512 -1.4517 -0.6127
H 4.1355 1.2919 -0.9086
C 0.3506 -0.9264 -0.1486
H -3.2675 1.3428 0.9009

Rotational constants (GHz): 6.072, 0.828, 0.735

**COC/C=C/C1CC1, C7H12O**

20
C7H12O
C 2.0400 -0.6585 0.5704
H 0.3937 -0.9261 -1.5419
H 2.4382 -1.4572 1.1951
H 2.7131 2.5225 0.8492
H 2.6933 1.5535 -0.6414
C -0.1517 -0.8616 -0.6039
C -2.4068 0.3544 -0.9085
C -2.5141 -0.4104 0.3817
C -1.6267 -0.9236 -0.7112
H 1.1834 1.8497 0.2437
H -1.8424 1.2748 -0.8890
O 2.5174 0.5404 1.1571
H -2.0034 -1.7731 -1.2662
C 2.2554 1.6705 0.3555
C 0.5458 -0.7303 0.5254
H -2.0455 0.0227 1.2519
H -3.2459 0.3404 -1.5869
H 0.0355 -0.6691 1.4804
H 2.4504 -0.7728 -0.4403
H -3.4295 -0.9461 0.5790

Rotational constants (GHz): 4.428, 0.945, 0.878

**COC/C=C\C1CC1, C7H12O**

20
C7H12O
H 1.7890 0.7874 0.0012
H -0.3836 -0.5090 1.1423
H -0.7511 -0.8457 -1.9163
H -1.4695 -2.7497 1.2293
C -0.5408 2.0923 -0.0234
H 2.0015 2.5312 0.2798
H -0.8383 1.4808 -2.1091
C -0.6328 -0.2639 -1.0062
C -1.0779 -2.4263 0.2776
H 0.8308 -2.5445 -0.8402
H 2.1793 1.3876 1.6285
H -1.5207 2.3156 0.4011
C 0.4053 -2.3100 0.1243
C -0.4404 -1.0592 0.2174
C -0.6735 1.0678 -1.1207
H 1.0284 -2.5533 0.9710
O 0.2700 1.7194 1.0711
C 1.6300 1.5984 0.7154
H -1.6495 -2.7412 -0.5831
H -0.1560 3.0223 -0.4598

Rotational constants (GHz): 3.531, 1.274, 1.086